Heats of reaction, calculated (isolated molecules, 298.15 K, machine-learned potential, ±3 kJ/mol)

reaction: ΔH (kJ/mol), ΔG (kJ/mol)
C#CCC(=O)c1cc(C#N)ccc1[N+](=O)[O-] + O ⇌ C#CCC(=O)c1cccc(C#N)c1 + O[N+](=O)[O-]: 99, 91
C#CCC(=O)c1cccc(C(N)=O)c1 ⇌ C#CCC(=O)c1cccc(C#N)c1 + O: 78, 30
COCC(C)(O)COc1ccccc1 ⇌ COCC(C)=COc1ccccc1 + O: 53, 2
COC(Cl)C(C)=COc1ccccc1 + Cl ⇌ COCC(C)=COc1ccccc1 + ClCl: 142, 139